Tautomeric equilibria, computed (isolated molecules, 298.15 K, ±2 kJ/mol)

| tautomer A | tautomer B | ΔH (A to B) (kJ/mol) | ΔG (A to B) (kJ/mol) | B at equilibrium (%) |
| --- | --- | --- | --- | --- |
| CC(O)=NCC(C#N)C(=O)O | CC(=O)NCC(C#N)C(=O)O | -53 | -56 | >99 |
| C=C(O)NCC(C#N)C(=O)O | CC(=O)NCC(C#N)C(=O)O | -108 | -112 | >99 |
| CC(O)=NCC(C#N)=C(O)O | CC(=O)NCC(C#N)C(=O)O | -103 | -106 | >99 |
| C=C(O)NCC(C#N)=C(O)O | CC(=O)NCC(C#N)C(=O)O | -162 | -169 | >99 |
| CC(O)=NCC(=C(O)O)c1ccc(C#N)cc1 | CC(=O)NCC(C(=O)O)c1ccc(C#N)cc1 | -133 | -137 | >99 |
| CC(=O)NCC(=C(O)O)c1ccc(C#N)cc1 | CC(=O)NCC(C(=O)O)c1ccc(C#N)cc1 | -64 | -70 | >99 |
| C=C(O)NCC(=C(O)O)c1ccc(C#N)cc1 | CC(=O)NCC(C(=O)O)c1ccc(C#N)cc1 | -192 | -200 | >99 |
| C=C(O)NCC(C(=O)O)c1ccc(C#N)cc1 | CC(=O)NCC(C(=O)O)c1ccc(C#N)cc1 | -110 | -114 | >99 |
| CC(O)=NCC(=C(O)O)c1ccc(F)cc1 | CC(=O)NCC(C(=O)O)c1ccc(F)cc1 | -141 | -145 | >99 |
| CC(O)=NCC(C(=O)O)c1ccc(F)cc1 | CC(=O)NCC(C(=O)O)c1ccc(F)cc1 | -64 | -68 | >99 |
| C=C(O)NCC(=C(O)O)c1ccc(F)cc1 | CC(=O)NCC(C(=O)O)c1ccc(F)cc1 | -193 | -199 | >99 |
| C=C(O)NCC(C(=O)O)c1ccc(F)cc1 | CC(=O)NCC(C(=O)O)c1ccc(F)cc1 | -109 | -116 | >99 |
| CC(=O)NCC(C)=C(O)O | CC(=O)NCC(C)C(=O)O | -79 | -82 | >99 |
| C=C(O)NCC(C)=C(O)O | CC(=O)NCC(C)C(=O)O | -201 | -205 | >99 |
| C=C(O)NCC(C)C(=O)O | CC(=O)NCC(C)C(=O)O | -107 | -111 | >99 |
| CC(O)=NCC(C)=C(O)O | CC(=O)NCC(C)C(=O)O | -147 | -149 | >99 |
| CC(=O)OC(C)=C(O)O | CC(=O)OC(C)C(=O)O | -103 | -103 | >99 |
| C=C(O)OC(C)C(=O)O | CC(=O)OC(C)C(=O)O | -113 | -115 | >99 |
| C=C(O)OC(C)=C(O)O | CC(=O)OC(C)C(=O)O | -215 | -214 | >99 |
| C=C(O)OC(CB(O)O)=C(O)O | CC(=O)OC(CB(O)O)C(=O)O | -218 | -215 | >99 |
| C=C(O)OC(CB(O)O)C(=O)O | CC(=O)OC(CB(O)O)C(=O)O | -119 | -119 | >99 |
| CC(=O)OC(CB(O)O)=C(O)O | CC(=O)OC(CB(O)O)C(=O)O | -106 | -107 | >99 |